## Reaction enthalpies from bond strengths (computed, isolated molecules, 298.15 K, bond dissociation enthalpies in kcal/mol, machine-learned potential, ±0.5 kcal/mol)

COc1cccc(Br)c1 + hydrogen chloride (Cl) -> COc1cccc(Br)c1Cl + hydrogen ([H][H]); broken C-H in COc1cccc(Br)c1 113.9, Cl-H in hydrogen chloride (Cl) 103.0; formed C-Cl in COc1cccc(Br)c1Cl 94.0, H-H in hydrogen ([H][H]) 104.1; ΔH 216.9 - 198.1 = 18.8 kcal/mol

COc1cccc(C(=O)O)c1 + hydrogen bromide (Br) -> O=C(O)Br + anisole (COc1ccccc1); broken C-C in COc1cccc(C(=O)O)c1 107.1, Br-H in hydrogen bromide (Br) 87.2; formed C-Br in O=C(O)Br 68.8, C-H in anisole (COc1ccccc1) 112.4; ΔH 194.3 - 181.2 = 13.1 kcal/mol